**Geometry and vibrations, calculated (isolated molecules, Å, at the energy minimum)**

**C=CCC[C@@H](C=C)CO, C8H14O**

23
C8H14O
C 0.1115 3.3266 1.8378
C 0.9001 2.3476 1.3978
C 0.4504 0.9425 1.1511
C 0.6145 0.5373 -0.3125
C 0.2341 -0.9176 -0.5789
C -1.2142 -1.1739 -0.2940
C -1.6818 -2.2046 0.4110
C 0.5331 -1.2822 -2.0325
O 0.3231 -2.6534 -2.3049
H -0.9312 3.1444 2.0643
H 0.4848 4.3294 1.9869
H 1.9406 2.5669 1.1790
H 1.0357 0.2552 1.7693
H -0.5917 0.8322 1.4556
H 0.0042 1.1951 -0.9382
H 1.6533 0.6939 -0.6154
H 0.8385 -1.5729 0.0551
H -1.9166 -0.4750 -0.7418
H -1.0084 -2.9156 0.8721
H -2.7419 -2.3549 0.5557
H -0.0716 -0.6531 -2.6963
H 1.5817 -1.0863 -2.2511
H -0.5483 -2.8819 -1.9698

Frequencies (harmonic, cm-1): 54, 62, 79, 110, 132, 161, 258, 283, 304, 328, 383, 448, 460, 519, 653, 707, 780, 842, 935, 941, 946, 953, 993, 1021, 1028, 1032, 1072, 1096, 1111, 1117, 1184, 1222, 1250, 1267, 1311, 1316, 1325, 1331, 1360, 1379, 1392, 1431, 1460, 1466, 1486, 1501, 1518, 1688, 1695, 2994, 3016, 3024, 3036, 3060, 3083, 3098, 3124, 3137, 3144, 3145, 3234, 3236, 3804
Zero-point energy: 535 kJ/mol
Entropy at 298.15 K (vibrations below 60 cm^-1 counted as 60): 432.4 J/(mol K)
Rotational constants (GHz): 3.067, 0.718, 0.615

**C=CCC[C@@H](CO)C(N)=O, C7H13NO2**

23
C7H13NO2
C 2.2654 0.4868 -1.9670
C 1.1147 -0.1868 -1.9542
C 0.7746 -1.2841 -0.9933
C -0.6112 -1.1176 -0.3673
C -0.8497 0.2043 0.3707
C -2.3050 0.2820 0.8173
O -2.5774 1.4251 1.6003
C 0.0448 0.3281 1.5919
N 1.2690 0.8614 1.3734
O -0.3197 -0.0326 2.7012
H 2.4598 1.2580 -2.6979
H 3.0538 0.2613 -1.2587
H 0.3559 0.0587 -2.6916
H 0.7873 -2.2376 -1.5272
H 1.5419 -1.3457 -0.2204
H -0.7965 -1.9423 0.3234
H -1.3645 -1.1928 -1.1565
H -0.6393 1.0412 -0.3003
H -2.9442 0.3445 -0.0626
H -2.5595 -0.6307 1.3617
H -2.1383 1.2779 2.4433
H 1.5471 1.1705 0.4600
H 1.8909 0.9705 2.1537

Frequencies (harmonic, cm-1): 51, 64, 100, 126, 160, 182, 197, 276, 282, 287, 377, 420, 467, 498, 517, 610, 616, 646, 740, 774, 856, 897, 941, 949, 1009, 1018, 1036, 1089, 1096, 1111, 1121, 1151, 1217, 1236, 1249, 1308, 1316, 1325, 1362, 1385, 1405, 1427, 1448, 1460, 1486, 1495, 1505, 1631, 1690, 1745, 3025, 3034, 3035, 3048, 3077, 3088, 3102, 3133, 3139, 3233, 3587, 3729, 3803
Zero-point energy: 523 kJ/mol
Entropy at 298.15 K (vibrations below 60 cm^-1 counted as 60): 438.2 J/(mol K)
Rotational constants (GHz): 2.018, 0.832, 0.724

**C=CCC[C@@H](CO)OC(F)(F)F, C7H11F3O2**

23
C7H11F3O2
C 1.0275 -2.5640 0.9696
C 1.2804 -1.3365 1.4214
C 1.7792 -0.2014 0.5819
C 0.8020 0.9744 0.5653
C -0.4737 0.6841 -0.1920
C -1.5385 1.7492 0.0275
O -1.9698 1.7668 1.3761
O -0.1408 0.6831 -1.6061
C -0.6798 -0.2924 -2.3368
F -0.2356 -1.5074 -1.9860
F -0.3666 -0.0923 -3.6048
F -2.0175 -0.3432 -2.2387
H 1.1791 -2.8201 -0.0706
H 0.6686 -3.3421 1.6277
H 1.1098 -1.1149 2.4708
H 2.7319 0.1499 0.9837
H 1.9678 -0.5448 -0.4364
H 1.2673 1.8491 0.1070
H 0.5252 1.2476 1.5848
H -0.8633 -0.2993 0.0809
H -2.3698 1.5903 -0.6598
H -1.1102 2.7294 -0.1771
H -2.5732 1.0344 1.5118

Frequencies (harmonic, cm-1): 37, 46, 74, 86, 100, 112, 198, 204, 238, 267, 333, 351, 394, 416, 453, 494, 513, 620, 636, 663, 683, 818, 849, 888, 938, 945, 964, 1023, 1047, 1055, 1068, 1107, 1129, 1160, 1178, 1191, 1245, 1258, 1301, 1321, 1327, 1346, 1359, 1376, 1400, 1423, 1437, 1461, 1484, 1495, 1518, 1695, 3038, 3048, 3058, 3062, 3087, 3102, 3116, 3135, 3149, 3238, 3847
Zero-point energy: 476 kJ/mol
Entropy at 298.15 K (vibrations below 60 cm^-1 counted as 60): 474.3 J/(mol K)
Rotational constants (GHz): 0.970, 0.745, 0.521

**C=CCC[C@@H](CO)c1ccc(Cl)cc1, C12H15ClO**

29
C12H15ClO
C 2.8568 -2.7477 0.8798
C 2.0677 -1.7507 0.4814
C 1.4780 -0.7256 1.3996
C -0.0402 -0.8552 1.5508
C -0.8211 -0.7175 0.2416
C -2.3170 -0.8542 0.5162
O -3.0968 -0.8450 -0.6637
C -0.5352 0.5799 -0.4762
C -0.0976 0.5818 -1.7993
C 0.1498 1.7700 -2.4807
C -0.0511 2.9753 -1.8261
Cl 0.2460 4.4623 -2.6614
C -0.4927 3.0077 -0.5090
C -0.7316 1.8114 0.1547
H 3.2517 -3.4696 0.1799
H 3.1308 -2.8623 1.9207
H 1.8229 -1.6665 -0.5722
H 1.7131 0.2745 1.0263
H 1.9400 -0.8186 2.3836
H -0.2719 -1.8290 1.9886
H -0.3896 -0.1001 2.2605
H -0.5447 -1.5367 -0.4262
H -2.6374 -0.0621 1.2027
H -2.5140 -1.8110 0.9974
H -2.9347 -0.0140 -1.1174
H 0.0506 -0.3615 -2.3092
H 0.4901 1.7635 -3.5056
H -0.6465 3.9569 -0.0173
H -1.0751 1.8440 1.1807

Frequencies (harmonic, cm-1): 29, 33, 54, 65, 103, 136, 150, 178, 197, 276, 305, 322, 353, 370, 382, 416, 459, 480, 497, 570, 627, 644, 677, 738, 773, 823, 844, 846, 890, 937, 955, 964, 984, 999, 1018, 1031, 1035, 1066, 1098, 1101, 1121, 1127, 1152, 1198, 1202, 1203, 1231, 1267, 1304, 1313, 1322, 1328, 1363, 1379, 1384, 1394, 1425, 1444, 1460, 1489, 1495, 1514, 1530, 1619, 1644, 1693, 2999, 3024, 3031, 3051, 3071, 3083, 3100, 3140, 3149, 3177, 3178, 3210, 3211, 3235, 3817
Zero-point energy: 637 kJ/mol
Entropy at 298.15 K (vibrations below 60 cm^-1 counted as 60): 505.4 J/(mol K)
Rotational constants (GHz): 0.845, 0.327, 0.271

**C=CCC[C@@H](CO)c1ccc(OC)cc1, C13H18O2**

33
C13H18O2
C 2.0992 2.2515 -1.6183
C 1.1696 2.9891 -1.0121
C -0.2807 2.6297 -0.9272
C -0.7469 2.4251 0.5161
C -0.0303 1.2766 1.2257
C -0.4674 1.1749 2.6893
O -1.8370 0.8455 2.8481
C -0.1918 -0.0529 0.5266
C -1.4326 -0.4980 0.0512
C -1.5719 -1.7395 -0.5474
C -0.4644 -2.5754 -0.6950
O -0.6996 -3.7713 -1.2983
C 0.4117 -4.6272 -1.4735
C 0.7800 -2.1522 -0.2392
C 0.8985 -0.9001 0.3642
H 1.8411 1.3210 -2.1080
H 3.1350 2.5586 -1.6429
H 1.4664 3.9124 -0.5227
H -0.4643 1.7248 -1.5093
H -0.8771 3.4280 -1.3755
H -1.8239 2.2561 0.5355
H -0.5721 3.3418 1.0865
H 1.0403 1.5033 1.2428
H -0.3389 2.1421 3.1747
H 0.1643 0.4473 3.2074
H -1.9622 -0.0417 2.5017
H -2.3022 0.1398 0.1381
H -2.5295 -2.0793 -0.9153
H 0.8529 -4.9042 -0.5145
H 0.0306 -5.5153 -1.9660
H 1.1735 -4.1615 -2.1012
H 1.6561 -2.7724 -0.3484
H 1.8735 -0.5765 0.7068

Frequencies (harmonic, cm-1): 30, 37, 71, 78, 97, 108, 118, 174, 179, 223, 254, 274, 296, 342, 364, 382, 424, 430, 436, 466, 526, 554, 632, 651, 668, 710, 758, 818, 829, 848, 860, 874, 934, 942, 947, 960, 981, 988, 1021, 1030, 1051, 1082, 1100, 1106, 1120, 1143, 1183, 1198, 1205, 1212, 1220, 1244, 1252, 1288, 1305, 1320, 1332, 1336, 1357, 1374, 1391, 1405, 1423, 1454, 1458, 1480, 1490, 1501, 1506, 1508, 1518, 1554, 1625, 1662, 1693, 3014, 3021, 3028, 3030, 3033, 3079, 3088, 3089, 3092, 3130, 3141, 3158, 3171, 3182, 3204, 3218, 3231, 3815
Zero-point energy: 748 kJ/mol
Entropy at 298.15 K (vibrations below 60 cm^-1 counted as 60): 522.5 J/(mol K)
Rotational constants (GHz): 0.832, 0.368, 0.296